# Electron affinities of radicals, calculated (gas phase, 298.15 K, ±0.02 eV)

radical: anion, electron affinity (eV)
CCC[C](O)C=O: CCC[C-](O)C=O, 1.376
[CH2]C(=O)NN1CC(Br)CC1=O: [CH2-]C(=O)NN1CC(Br)CC1=O, 2.172
NC(=O)[N]c1ccco1: NC(=O)[N-]c1ccco1, 2.218
CCCC([O])C=O: CCCC([O-])C=O, 2.492
CC(=O)[N]N1CC(Br)CC1=O: CC(=O)[N-]N1CC(Br)CC1=O, 2.855
[NH]C(=O)Nc1ccco1: [NH-]C(=O)Nc1ccco1, 2.936